## Calculated geometry (isolated molecules, Å, at the energy minimum)

15
C5H5F2NO2
C -0.53 -1.69 0.36
N -0.90 -1.25 -0.91
O -0.93 -2.70 0.88
O -0.50 0.50 -2.35
C -0.31 -0.07 -1.30
H 0.01 -0.25 1.83
H -1.56 -1.75 -1.48
C 0.62 0.37 -0.18
F -0.99 1.79 0.78
F 1.11 2.21 1.20
C 0.26 1.78 0.23
H 0.28 2.48 -0.59
H 1.37 -1.17 1.20
H 1.63 0.40 -0.58
C 0.44 -0.67 0.92

Structure: O=C1C[C@H](C(F)F)C(=O)N1